Computed reaction enthalpies from bond strengths (gas phase, 298.15 K, bond dissociation enthalpies in kcal/mol, machine-learned potential, ±0.6 kcal/mol)

C=CC(OC=Cc1ccccc1)N(C)C + N → NC=Cc1ccccc1 + C=CC(O)N(C)C: ΔH 0.2 kcal/mol
  broken: C-O in C=CC(OC=Cc1ccccc1)N(C)C 101.4, N-H in N 107.2
  formed: C-N in NC=Cc1ccccc1 102.4, O-H in C=CC(O)N(C)C 106.0